**Reaction thermochemistry (computed, gas phase, 298.15 K, ±2 kJ/mol)**

reaction,ΔH (kJ/mol),ΔG (kJ/mol)
O=C1OC(O)CC1CO → O=C1CC(CO)C(=O)O1 + [H][H] (hydrogen),43.9,6.3
O=C1OC(O)CC1CO + ClCl (chlorine) → O=C1OC(O)(Cl)CC1CO + Cl (hydrogen chloride),-130.7,-128.0
O=C1OC(O)CC1CO + C (methane) → CC1CC(O)OC1=O + CO (methanol),29.5,19.1
O=C1OC(O)CC1CO → C=C1CC(O)OC1=O + O (water),42.0,-6.4
O=C1OC(O)CC1F → O=C1CC(F)C(=O)O1 + [H][H] (hydrogen),46.1,8.6
O=C1OC(O)CC1F → O=C1OC=CC1F + O (water),80.9,33.1
O=C1OC(O)CC1F + ClCl (chlorine) → O=C1OC(O)C(Cl)C1F + Cl (hydrogen chloride),-104.5,-101.6
O=C1OC(O)CC1F + ClCl (chlorine) → O=C1OC(O)(Cl)CC1F + Cl (hydrogen chloride),-128.5,-125.6